Electron affinities of radicals, calculated (gas phase, 298.15 K, ±2 kJ/mol)

| radical | anion | electron affinity (kJ/mol) |
| --- | --- | --- |
| C[C](CCN)C(=O)O | C[C-](CCN)C(=O)O | 153.7 |
| [CH2]C(=O)NN1CCC(C(=O)OC)CC1 | [CH2-]C(=O)NN1CCC(C(=O)OC)CC1 | 167.7 |
| C#CC1CCC(OC([CH2])=O)CC1 | C#CC1CCC(OC([CH2-])=O)CC1 | 181.5 |
| COC(=O)[C]1CCN(NC(C)=O)CC1 | COC(=O)[C-]1CCN(NC(C)=O)CC1 | 182.8 |
| COC(=O)C1CCN([N]C(C)=O)CC1 | COC(=O)C1CCN([N-]C(C)=O)CC1 | 192.2 |
| COC(=O)c1cccc(NC(=O)[CH]Br)c1 | COC(=O)c1cccc(NC(=O)[CH-]Br)c1 | 221.9 |
| [C]#CC1CCC(OC(C)=O)CC1 | [C-]#CC1CCC(OC(C)=O)CC1 | 299.2 |
| COC(=O)c1cccc([N]C(=O)CBr)c1 | COC(=O)c1cccc([N-]C(=O)CBr)c1 | 308.5 |
| [C]#CCc1cccc(C#C)c1 | [C-]#CCc1cccc(C#C)c1 | 311.5 |
| [C]#Cc1cccc(CC#C)c1 | [C-]#Cc1cccc(CC#C)c1 | 312.7 |
| CC(C)c1cccc(C(=O)[N]CF)c1 | CC(C)c1cccc(C(=O)[N-]CF)c1 | 316.4 |
| CC(CCN)C([O])=O | CC(CCN)C(=O)[O-] | 341.1 |